# Calculated acidities (isolated molecules, 298.15 K, ±0.6 kcal/mol)

## CS(=O)(=O)c1csc(N)n1

ion formed	atom	deprotonation enthalpy (kcal/mol)
CS(=O)(=O)c1csc([NH-])n1	N	339.3
[CH2-]S(=O)(=O)c1csc(N)n1	C	364.0

## CC(=O)OC(NC(=O)c1ccccc1)C(C)=O

ion formed	atom	deprotonation enthalpy (kcal/mol)
CC(=O)OC([N-]C(=O)c1ccccc1)C(C)=O	N	339.0
[CH2-]C(=O)C(NC(=O)c1ccccc1)OC(C)=O	C	348.3
CC(=O)O[C-](NC(=O)c1ccccc1)C(C)=O	C	353.4
[CH2-]C(=O)OC(NC(=O)c1ccccc1)C(C)=O	C	355.8